Electron affinities of radicals (calculated, isolated molecules, 298.15 K, ±0.5 kcal/mol)

radical: anion, electron affinity (kcal/mol)
COC(C)(C)CC[O]: COC(C)(C)CC[O-], 46.9